# Calculated bond lengths and angles (isolated molecules, atoms numbered as in the SMILES, hydrogens last)

## CN[C@@]1(CSc2oncc2CCOC(C)(C)C)CCCNC1

bond: length (Å)
C1-N2: 1.454
N2-C3: 1.466
C3-C4: 1.533
C4-S5: 1.816
S5-C6: 1.738
C6:O7: 1.347
O7:N8: 1.402
N8:C9: 1.306
C9:C10: 1.422
C10-C11: 1.492
C11-C12: 1.520
C12-O13: 1.411
O13-C14: 1.435
C14-C15: 1.525
C14-C16: 1.523
C14-C17: 1.518
C3-C18: 1.537
C18-C19: 1.526
C19-C20: 1.520
C20-N21: 1.459
N21-C22: 1.459
C22-C3: 1.529
C10:C6: 1.361

angle: value (degrees)
C1-N2-C3: 116.8
N2-C3-C4: 105.5
N2-C3-C18: 114.2
N2-C3-C22: 106.2
C4-C3-C18: 112.5
C4-C3-C22: 110.0
C18-C3-C22: 108.2
C3-C4-S5: 117.7
C4-S5-C6: 101.6
S5-C6-O7: 119.1
S5-C6-C10: 130.1
O7-C6-C10: 110.8
C6-O7-N8: 108.5
O7-N8-C9: 105.2

## CNc1cc(CCC[C@@H]2CN[C@@H]3C[C@H]3N[C@@H]2NC)ccn1

bond: length (Å)
C1-N2: 1.442
N2-C3: 1.371
C3:C4: 1.405
C4:C5: 1.386
C5-C6: 1.503
C6-C7: 1.532
C7-C8: 1.523
C8-C9: 1.537
C9-C10: 1.552
C10-N11: 1.480
N11-C12: 1.438
C12-C13: 1.504
C13-C14: 1.510
C14-N15: 1.431
N15-C16: 1.470
C16-N17: 1.465
N17-C18: 1.456
C5:C19: 1.397
C19:C20: 1.385
C20:N21: 1.334
N21:C3: 1.338
C16-C9: 1.556
C14-C12: 1.484

angle: value (degrees)
C1-N2-C3: 122.0
N2-C3-C4: 121.8
N2-C3-N21: 115.4
C4-C3-N21: 122.7
C3-C4-C5: 119.2
C4-C5-C6: 121.2
C4-C5-C19: 118.0
C6-C5-C19: 120.7
C5-C6-C7: 112.2
C6-C7-C8: 112.8
C7-C8-C9: 112.8
C8-C9-C10: 108.2
C8-C9-C16: 108.4
C10-C9-C16: 117.3

## O=Cc1cccc(OC[N+](=O)[O-])c1

bond: length (Å)
O1=C2: 1.209
C2-C3: 1.479
C3:C4: 1.387
C4:C5: 1.394
C5:C6: 1.384
C6:C7: 1.396
C7-O8: 1.376
O8-C9: 1.370
C9-N10: 1.521
N10=O11: 1.213
N10-O12: 1.220
C7:C13: 1.382
C13:C3: 1.398

angle: value (degrees)
O1-C2-C3: 124.0
C2-C3-C4: 119.7
C2-C3-C13: 119.2
C4-C3-C13: 121.1
C3-C4-C5: 119.5
C4-C5-C6: 120.0
C5-C6-C7: 120.0
C6-C7-O8: 114.7
C6-C7-C13: 120.8
O8-C7-C13: 124.5
C7-O8-C9: 118.0
O8-C9-N10: 112.5
C9-N10-O11: 118.7
C9-N10-O12: 114.3

## C/N=C(/C=O)Cc1ccc(C)cc1

bond: length (Å)
C1-N2: 1.449
N2=C3: 1.276
C3-C4: 1.495
C4=O5: 1.209
C3-C6: 1.508
C6-C7: 1.511
C7:C8: 1.391
C8:C9: 1.392
C9:C10: 1.392
C10-C11: 1.502
C10:C12: 1.396
C12:C13: 1.388
C13:C7: 1.396

angle: value (degrees)
C1-N2-C3: 119.7
N2-C3-C4: 113.6
N2-C3-C6: 128.7
C4-C3-C6: 117.7
C3-C4-O5: 123.6
C3-C6-C7: 111.2
C6-C7-C8: 121.3
C6-C7-C13: 120.2
C8-C7-C13: 118.5
C7-C8-C9: 120.8
C8-C9-C10: 121.0
C9-C10-C11: 121.2
C9-C10-C12: 118.0
C11-C10-C12: 120.8

## CP(C)C1=C[C@@H]1C=O

bond: length (Å)
C1-P2: 1.835
P2-C3: 1.836
P2-C4: 1.782
C4=C5: 1.296
C5-C6: 1.504
C6-C7: 1.478
C7=O8: 1.208
C6-C4: 1.533

angle: value (degrees)
C1-P2-C3: 100.8
C1-P2-C4: 99.3
C3-P2-C4: 98.7
P2-C4-C5: 155.2
P2-C4-C6: 140.2
C5-C4-C6: 63.6
C4-C5-C6: 65.9
C5-C6-C7: 118.9
C5-C6-C4: 50.5
C7-C6-C4: 117.0
C6-C7-O8: 124.7